Isomers (computed, gas phase, 298.15 K)

**C11H16N2 (±1 kJ/mol)**

isomer	enthalpy above the lowest of these (kJ/mol)
c1nc2c([nH]1)[C@H]1CCCCC[C@@H]1C2	1.8
c1nc2c([nH]1)[C@H]1CCCCC[C@H]1C2	0.0

**C7H13F2NO (±0.9 kJ/mol)**

isomer	enthalpy above the lowest of these (kJ/mol)
CCC/C(=N/CC(F)F)OC	16.1
CCC/C(=N\CC(F)F)OC	0.0

**C9H9F3N2O (±1 kJ/mol)**

isomer	enthalpy above the lowest of these (kJ/mol)
Nc1ccc([C@H]2N[C@H]2OC(F)(F)F)cc1	1.6
Nc1ccc([C@H]2N[C@@H]2OC(F)(F)F)cc1	0.0

**C14H16N2S (±1.1 kJ/mol)**

isomer	enthalpy above the lowest of these (kJ/mol)
CS[C@H]1c2c(ccc3ncccc23)CC[C@@H]1N	2.8
CS[C@H]1c2c(ccc3ncccc23)CC[C@H]1N	0.0

**C10H6N6O2S3 (±4 kJ/mol)**

isomer	enthalpy above the lowest of these (kJ/mol)
O=S(=O)(c1cnns1)c1cccnc1/C=N\c1nncs1	116.5
O=C(Nc1ccnnc1Oc1csc(S)n1)c1cnns1	0.0

**C9H10F2O (±0.9 kJ/mol)**

isomer	enthalpy above the lowest of these (kJ/mol)
C#CC/C=C\OCC(=C)C(F)F	0.2
C#CC/C=C/OCC(=C)C(F)F	0.0

**C5H5F3N2O2 (±2 kJ/mol)**

isomer	enthalpy above the lowest of these (kJ/mol)
N#CCC/C(=N\O)OC(F)(F)F	190.3
COc1cc(OC(F)(F)F)n[nH]1	123.2
OCc1cc(OC(F)(F)F)n[nH]1	89.9
N#CCOC(=O)[C@H](N)C(F)(F)F	44.8
N#C[C@H](N)C(=O)OCC(F)(F)F	44.5
N#CCNC(=O)OCC(F)(F)F	0.0

**C13H19N7 (±1.3 kJ/mol)**

isomer	enthalpy above the lowest of these (kJ/mol)
CNc1ccc(/N=C\n2ccc(N(C)C)n2)nc1CN	28.3
CNc1ccc(/N=C/n2ccc(N(C)C)n2)nc1CN	0.0